## Reaction energies, calculated (gas phase, 298.15 K, ±0.03 eV)

reaction: type; heat of reaction (eV); ΔG (eV)
O=P(O)(O)Oc1ccc(Cl)c(O)c1 + Cl (hydrogen chloride) ⇌ O=P(O)(O)Oc1cccc(O)c1 + ClCl (chlorine): reverse of the chlorination of the aromatic ring; 1.292; 1.255
O=P(O)(O)Oc1cc(O)ccc1Cl + Cl (hydrogen chloride) ⇌ O=P(O)(O)Oc1cccc(O)c1 + ClCl (chlorine): reverse of the chlorination of the aromatic ring; 1.182; 1.144
O=[N+]([O-])c1ccc(O)cc1OP(=O)(O)O + O (water) ⇌ O=P(O)(O)Oc1cccc(O)c1 + O[N+](=O)[O-] (nitric acid): reverse of the nitration of the aromatic ring with nitric acid; 1.260; 1.142
O=P(O)(O)O (phosphoric acid) + Oc1cccc(O)c1 ⇌ O=P(O)(O)Oc1cccc(O)c1 + O (water): reverse of the hydrolysis of the phosphate; 0.039; 0.082
C=CC(OC=N)B(O)O + CC (ethane) ⇌ C=CC(OC(C)=N)B(O)O + C (methane): reverse of the exchange of groups with methane; -0.390; -0.354
CC(=N)OC(CCCl)B(O)O ⇌ C=CC(OC(C)=N)B(O)O + Cl (hydrogen chloride): reverse of the addition of hydrogen chloride to the C=C bond; 0.791; 0.300
CC(=N)OC(CCO)B(O)O ⇌ C=CC(OC(C)=N)B(O)O + O (water): reverse of the addition of water to the C=C bond; 0.490; -0.039
CC(=N)OC(B(O)O)C(Br)CBr ⇌ C=CC(OC(C)=N)B(O)O + BrBr (bromine): reverse of the addition of bromine to the C=C bond; 1.153; 0.634
N=C(Cc1ccc(N)c(Cl)c1)B(O)O + Cl (hydrogen chloride) ⇌ N=C(Cc1ccc(N)cc1)B(O)O + ClCl (chlorine): reverse of the chlorination of the aromatic ring; 1.261; 1.218
CC(=N)B(O)O + Cc1ccc(N)cc1 ⇌ N=C(Cc1ccc(N)cc1)B(O)O + C (methane): reverse of the exchange of groups with methane; -0.171; -0.032
N=C(Cc1ccc(N)cc1Cl)B(O)O + Cl (hydrogen chloride) ⇌ N=C(Cc1ccc(N)cc1)B(O)O + ClCl (chlorine): reverse of the chlorination of the aromatic ring; 1.251; 1.203
Nc1ccc(CC(N)B(O)O)cc1 ⇌ N=C(Cc1ccc(N)cc1)B(O)O + [H][H] (hydrogen): reverse of the hydrogenation of the C=N bond; 0.790; 0.409
O=C1OCC(Cl)C1[SiH3] + Cl (hydrogen chloride) ⇌ O=C1OCCC1[SiH3] + ClCl (chlorine): reverse of the chlorination of a saturated carbon; 1.254; 1.231
O=C1OCCC1([SiH3])Cl + Cl (hydrogen chloride) ⇌ O=C1OCCC1[SiH3] + ClCl (chlorine): reverse of the chlorination of a saturated carbon; 1.125; 1.091